Enthalpies of isomers, calculated (gas phase, 298.15 K)

C8H12ClNO2 (±0.9 kJ/mol):

isomer: enthalpy above the lowest of these (kJ/mol)
CC(=O)[C@H]1C[C@H](Cl)[C@H](C(N)=O)C1: 10
CC(=O)[C@@H]1C[C@H](Cl)[C@@H](C(N)=O)C1: 7
CC(=O)[C@H]1C[C@H](Cl)[C@@H](C(N)=O)C1: 0
CC(=O)[C@H]1C[C@@H](Cl)[C@@H](C(N)=O)C1: 13

C9H14N6OSi (±3 kJ/mol):

C[C@H](CCO)[Si@@](C)(CC#N)c1nnn(C#N)n1: 247
C[Si](C)(C)[C@H](C(=O)c1ncn[nH]1)c1nnc[nH]1: 0

C10H16F3NO (±3 kJ/mol):

CC(C)(C)[C@H]1CCN(C(F)(F)F)C(=O)C1: 11
CN[C@H]1[C@H]2C[C@H]2C[C@H](C)[C@H]1OC(F)(F)F: 146
CC(C)(C(F)(F)F)[C@]12CNC[C@H]1CCO2: 87
CC(C)C(F)(F)[C@H](N)[C@@]12CCC[C@]1(F)O2: 132
FC(F)(F)O[C@H]1CCCC[C@H]2CNC[C@@H]21: 72
CC(C)(C)N1CC[C@H](C(F)(F)F)CC1=O: 0
FC(F)(F)O[C@H]1NCC[C@@H]2CCCC[C@H]21: 7
C=C[C@H]1CC[C@@H](N)CC[C@@H]1OC(F)(F)F: 115
FC(F)(F)O[C@H]1CCN[C@H]2CCCC[C@@H]21: 22
N[C@H]1C[C@H]2C[C@@H](OC(F)(F)F)CC[C@@H]2C1: 27